Relaxed molecules: calculated positions (Å); atoms in the order of the SMILES, hydrogens last

OC[C@H](CCl)Cc1ccc(F)cc1

Positions:
O1 0.009 2.424 3.022
C2 0.619 2.300 1.745
C3 0.078 1.045 1.090
C4 0.358 -0.193 1.925
Cl5 2.115 -0.530 2.072
C6 0.592 0.928 -0.349
C7 0.012 -0.253 -1.079
C8 0.753 -1.417 -1.272
C9 0.201 -2.524 -1.910
C10 -1.106 -2.447 -2.351
F11 -1.650 -3.511 -2.967
C12 -1.875 -1.310 -2.180
C13 -1.304 -0.217 -1.541
H14 0.447 3.127 3.503
H15 0.381 3.164 1.117
H16 1.705 2.226 1.837
H17 -1.014 1.132 1.064
H18 -0.011 -0.063 2.936
H19 -0.081 -1.078 1.475
H20 1.681 0.855 -0.335
H21 0.338 1.847 -0.880
H22 1.771 -1.465 -0.910
H23 0.767 -3.431 -2.064
H24 -2.892 -1.291 -2.543
H25 -1.894 0.681 -1.404

Aromatic bonds: C7:C8, C7:C13, C8:C9, C9:C10, C10:C12, C12:C13

CC(=O)N[C@H](CO)C[C@H]1CO1

Positions:
C1 2.719 -1.427 2.129
C2 1.452 -0.645 1.887
O3 1.087 0.245 2.638
N4 0.729 -1.013 0.800
C5 -0.487 -0.321 0.424
C6 -1.332 -1.252 -0.430
O7 -0.707 -1.545 -1.667
C8 -0.144 0.994 -0.284
C9 -1.338 1.674 -0.877
C10 -1.239 2.444 -2.114
O11 -1.801 1.126 -2.130
H12 2.600 -1.991 3.052
H13 3.540 -0.729 2.270
H14 2.959 -2.115 1.321
H15 1.118 -1.657 0.132
H16 -1.028 -0.098 1.346
H17 -1.457 -2.200 0.094
H18 -2.321 -0.818 -0.589
H19 -0.890 -0.795 -2.244
H20 0.341 1.652 0.439
H21 0.572 0.788 -1.083
H22 -2.150 1.918 -0.200
H23 -0.275 2.532 -2.598
H24 -1.948 3.236 -2.314

Double bond: C2=O3